Isomers (computed, isolated molecules, 298.15 K, machine-learned potential, ±1.1 kJ/mol)

C8H14O4:

| isomer | ΔH relative to the lowest isomer listed (kJ/mol) |
| --- | --- |
| O=C(O)[C@H]1C[C@H](CCO)[C@@H](O)C1 | 2 |
| O=C(O)[C@H]1C[C@@H](CCO)[C@@H](O)C1 | 1 |
| O=C(O)[C@H]1C[C@H](CCO)[C@H](O)C1 | 0 |
| O=C(O)[C@H]1C[C@@H](CCO)[C@H](O)C1 | 4 |

C9H16BFN4O5SSi:

| isomer | ΔH relative to the lowest isomer listed (kJ/mol) |
| --- | --- |
| C#CC[C@H]([C@H](O)Oc1nnsn1)[Si@@](C)(CF)[C@H](NO)B(O)O | 13 |
| C#CC[C@H]([C@@H](O)Oc1nnsn1)[Si@](C)(CF)[C@H](NO)B(O)O | 14 |
| C#CC[C@H]([C@@H](O)Oc1nnsn1)[Si@](C)(CF)[C@@H](NO)B(O)O | 1 |
| C#CC[C@H]([C@H](O)Oc1nnsn1)[Si@@](C)(CF)[C@@H](NO)B(O)O | 0 |

C6H12N2O2S:

| isomer | ΔH relative to the lowest isomer listed (kJ/mol) |
| --- | --- |
| CO/C(CNC(C)=O)=N\CS | 9 |
| CO/C(CNC(C)=O)=N/CS | 0 |

C5H5F3O:

| isomer | ΔH relative to the lowest isomer listed (kJ/mol) |
| --- | --- |
| O=CC/C=C/C(F)(F)F | 28 |
| COC=C=CC(F)(F)F | 162 |
| OC[C@H]1C=C1C(F)(F)F | 215 |
| CC(=O)/C=C/C(F)(F)F | 0 |